**Computed bond dissociation enthalpies (gas phase, 298.15 K, some bonds left out, ±0.5 kcal/mol)**

**CS(=O)(=O)COC(=O)C(N)CN**

| bond | radicals formed | bond dissociation enthalpy (kcal/mol) |
| --- | --- | --- |
| C-S | [CH3] (methyl radical) + NCC(N)C(=O)OC[S](=O)=O | 70.0 |
| C-S | C[S](=O)=O + [CH2]OC(=O)C(N)CN | 67.5 |
| C-O | CS(=O)(=O)C[O] + NCC(N)[C]=O | 99.0 |
| C-C | CS(=O)(=O)CO[C]=O + N[CH]CN | 87.4 |
| C-N | CS(=O)(=O)COC(=O)[CH]CN + [NH2] (amino radical) | 81.5 |
| C-C | CS(=O)(=O)COC(=O)[CH]N + [CH2]N | 63.6 |
| C-N | [CH2]C(N)C(=O)OCS(C)(=O)=O + [NH2] (amino radical) | 87.5 |
| C-H | [CH2]S(=O)(=O)COC(=O)C(N)CN + [H] (hydrogen atom) | 103.9 |
| C-H | CS(=O)(=O)[CH]OC(=O)C(N)CN + [H] (hydrogen atom) | 99.9 |
| C-H | CS(=O)(=O)COC(=O)[C](N)CN + [H] (hydrogen atom) | 77.2 |
| N-H | CS(=O)(=O)COC(=O)C([NH])CN + [H] (hydrogen atom) | 100.7 |
| C-H | CS(=O)(=O)COC(=O)C(N)[CH]N + [H] (hydrogen atom) | 91.8 |
| N-H | CS(=O)(=O)COC(=O)C(N)C[NH] + [H] (hydrogen atom) | 100.0 |

**CS(=O)(=O)COC(=O)C(N)CO**

| bond | radicals formed | bond dissociation enthalpy (kcal/mol) |
| --- | --- | --- |
| C-S | [CH3] (methyl radical) + NC(CO)C(=O)OC[S](=O)=O | 73.4 |
| C-S | C[S](=O)=O + [CH2]OC(=O)C(N)CO | 68.6 |
| C-O | CS(=O)(=O)C[O] + NC([C]=O)CO | 101.4 |
| C-C | CS(=O)(=O)CO[C]=O + N[CH]CO | 90.7 |
| C-N | CS(=O)(=O)COC(=O)[CH]CO + [NH2] (amino radical) | 85.4 |
| C-C | CS(=O)(=O)COC(=O)[CH]N + [CH2]O | 70.0 |
| C-O | [CH2]C(N)C(=O)OCS(C)(=O)=O + [OH] (hydroxyl radical) | 98.2 |
| C-H | [CH2]S(=O)(=O)COC(=O)C(N)CO + [H] (hydrogen atom) | 105.0 |
| C-H | CS(=O)(=O)[CH]OC(=O)C(N)CO + [H] (hydrogen atom) | 100.8 |
| C-H | CS(=O)(=O)COC(=O)[C](N)CO + [H] (hydrogen atom) | 79.9 |
| N-H | CS(=O)(=O)COC(=O)C([NH])CO + [H] (hydrogen atom) | 102.8 |
| C-H | CS(=O)(=O)COC(=O)C(N)[CH]O + [H] (hydrogen atom) | 97.1 |
| O-H | CS(=O)(=O)COC(=O)C(N)C[O] + [H] (hydrogen atom) | 107.6 |

**CS(=O)(=O)COC(=O)C(N)Cc1ccccc1**

| bond | radicals formed | bond dissociation enthalpy (kcal/mol) |
| --- | --- | --- |
| C-S | [CH3] (methyl radical) + NC(Cc1ccccc1)C(=O)OC[S](=O)=O | 72.7 |
| C-S | C[S](=O)=O + [CH2]OC(=O)C(N)Cc1ccccc1 | 68.5 |
| C-O | CS(=O)(=O)C[O] + NC([C]=O)Cc1ccccc1 | 99.9 |
| C-C | CS(=O)(=O)CO[C]=O + N[CH]Cc1ccccc1 | 89.0 |
| C-N | CS(=O)(=O)COC(=O)[CH]Cc1ccccc1 + [NH2] (amino radical) | 81.1 |
| C-C | CS(=O)(=O)COC(=O)[CH]N + [CH2]c1ccccc1 (benzyl radical) | 59.1 |
| C-C | [CH2]C(N)C(=O)OCS(C)(=O)=O + [c]1ccccc1 (phenyl radical) | 104.9 |
| C-H | [CH2]S(=O)(=O)COC(=O)C(N)Cc1ccccc1 + [H] (hydrogen atom) | 104.8 |
| C-H | CS(=O)(=O)[CH]OC(=O)C(N)Cc1ccccc1 + [H] (hydrogen atom) | 100.5 |
| C-H | CS(=O)(=O)COC(=O)[C](N)Cc1ccccc1 + [H] (hydrogen atom) | 77.1 |
| N-H | CS(=O)(=O)COC(=O)C([NH])Cc1ccccc1 + [H] (hydrogen atom) | 99.8 |
| C-H | CS(=O)(=O)COC(=O)C(N)[CH]c1ccccc1 + [H] (hydrogen atom) | 89.2 |
| C-H | CS(=O)(=O)COC(=O)C(N)Cc1[c]cccc1 + [H] (hydrogen atom) | 112.0 |
| C-H | CS(=O)(=O)COC(=O)C(N)Cc1c[c]ccc1 + [H] (hydrogen atom) | 112.6 |
| C-H | CS(=O)(=O)COC(=O)C(N)Cc1cc[c]cc1 + [H] (hydrogen atom) | 112.9 |

**CS(=O)(=O)COC(=O)C(N)Cl**

| bond | radicals formed | bond dissociation enthalpy (kcal/mol) |
| --- | --- | --- |
| C-S | [CH3] (methyl radical) + NC(Cl)C(=O)OC[S](=O)=O | 73.4 |
| C-S | C[S](=O)=O + [CH2]OC(=O)C(N)Cl | 67.3 |
| C-O | [CH2]S(C)(=O)=O + NC(Cl)C([O])=O | 90.6 |
| C-O | CS(=O)(=O)C[O] + NC(Cl)[C]=O | 100.9 |
| C-C | CS(=O)(=O)CO[C]=O + N[CH]Cl | 88.1 |
| C-N | CS(=O)(=O)COC(=O)[CH]Cl + [NH2] (amino radical) | 83.9 |
| C-Cl | CS(=O)(=O)COC(=O)[CH]N + [Cl] (chlorine atom) | 65.0 |
| C-H | [CH2]S(=O)(=O)COC(=O)C(N)Cl + [H] (hydrogen atom) | 105.2 |
| C-H | CS(=O)(=O)[CH]OC(=O)C(N)Cl + [H] (hydrogen atom) | 100.5 |
| C-H | CS(=O)(=O)COC(=O)[C](N)Cl + [H] (hydrogen atom) | 84.4 |
| N-H | CS(=O)(=O)COC(=O)C([NH])Cl + [H] (hydrogen atom) | 107.2 |

**CS(=O)(=O)COC(=O)C(N)N**

| bond | radicals formed | bond dissociation enthalpy (kcal/mol) |
| --- | --- | --- |
| C-S | [CH3] (methyl radical) + NC(N)C(=O)OC[S](=O)=O | 72.0 |
| C-S | C[S](=O)=O + [CH2]OC(=O)C(N)N | 68.0 |
| C-O | CS(=O)(=O)C[O] + NC(N)[C]=O | 99.8 |
| C-C | CS(=O)(=O)CO[C]=O + N[CH]N | 87.6 |
| C-N | CS(=O)(=O)COC(=O)[CH]N + [NH2] (amino radical) | 68.7 |
| C-H | [CH2]S(=O)(=O)COC(=O)C(N)N + [H] (hydrogen atom) | 104.4 |
| C-H | CS(=O)(=O)[CH]OC(=O)C(N)N + [H] (hydrogen atom) | 100.0 |
| C-H | CS(=O)(=O)COC(=O)[C](N)N + [H] (hydrogen atom) | 73.8 |
| N-H | CS(=O)(=O)COC(=O)C([NH])N + [H] (hydrogen atom) | 103.3 |

**CS(=O)(=O)COC(=O)C(N)S**

| bond | radicals formed | bond dissociation enthalpy (kcal/mol) |
| --- | --- | --- |
| C-S | [CH3] (methyl radical) + NC(S)C(=O)OC[S](=O)=O | 72.5 |
| C-S | C[S](=O)=O + [CH2]OC(=O)C(N)S | 67.3 |
| C-O | CS(=O)(=O)C[O] + NC(S)[C]=O | 99.7 |
| C-C | CS(=O)(=O)CO[C]=O + N[CH]S | 83.5 |
| C-N | CS(=O)(=O)COC(=O)[CH]S + [NH2] (amino radical) | 71.4 |
| C-S | CS(=O)(=O)COC(=O)[CH]N + [SH] (sulfanyl radical) | 53.4 |
| C-H | [CH2]S(=O)(=O)COC(=O)C(N)S + [H] (hydrogen atom) | 103.7 |
| C-H | CS(=O)(=O)[CH]OC(=O)C(N)S + [H] (hydrogen atom) | 101.0 |
| C-H | CS(=O)(=O)COC(=O)[C](N)S + [H] (hydrogen atom) | 76.9 |
| N-H | CS(=O)(=O)COC(=O)C([NH])S + [H] (hydrogen atom) | 101.3 |
| S-H | CS(=O)(=O)COC(=O)C(N)[S] + [H] (hydrogen atom) | 87.1 |